**Binding of pairs of molecules (computed, gas phase, best geometry found, against the relaxed molecules far apart, from a machine-learned potential, ±0.4 kJ/mol)**

pair                                         binding energy (kJ/mol)
NC(=S)CCl with CNC(C)=O (N-methylacetamide)  49.0